## Conformers of CC(=O)/C=C\[C@@H]1C[C@H]1C(F)F (calculated, gas phase, atoms numbered as in the SMILES, hydrogens last, ±0.1 kcal/mol)

conformer  shape                                                    relative energy (kcal/mol)
1          C1-C2-C4-C5 -177°; C4-C5-C6-C7 -144°; C7-C8-C9-F10 -85°  0.00
2          C1-C2-C4-C5 175°; C4-C5-C6-C7 -147°; C7-C8-C9-F10 31°    0.20
3          C1-C2-C4-C5 -175°; C4-C5-C6-C7 -145°; C7-C8-C9-F10 153°  0.61
4          C1-C2-C4-C5 -9°; C4-C5-C6-C7 -157°; C7-C8-C9-F10 149°    2.01